Calculated electron affinities of radicals (isolated molecules, 298.15 K, machine-learned potential, ±0.6 kcal/mol):

| radical | anion | electron affinity (kcal/mol) |
| --- | --- | --- |
| O=S(=O)([CH]S)NCCc1ccccc1 | O=S(=O)([CH-]S)NCCc1ccccc1 | 51.0 |
| O=S(=O)(C[S])NCCc1ccccc1 | O=S(=O)(C[S-])NCCc1ccccc1 | 71.1 |
| O=S(=O)(CS)[N]CCc1ccccc1 | O=S(=O)(CS)[N-]CCc1ccccc1 | 76.1 |
| O=S(=O)([CH]S)NCc1ccccc1 | O=S(=O)([CH-]S)NCc1ccccc1 | 52.2 |
| O=S(=O)(C[S])NCc1ccccc1 | O=S(=O)(C[S-])NCc1ccccc1 | 70.6 |
| O=S(=O)(CS)[N]Cc1ccccc1 | O=S(=O)(CS)[N-]Cc1ccccc1 | 77.0 |
| O=S(=O)([CH]c1ccccc1)NCC(F)(F)F | O=S(=O)([CH-]c1ccccc1)NCC(F)(F)F | 58.4 |
| O=S(=O)(Cc1ccccc1)[N]CC(F)(F)F | O=S(=O)(Cc1ccccc1)[N-]CC(F)(F)F | 81.5 |
| O=S(=O)([CH]c1ccccc1)NCS | O=S(=O)([CH-]c1ccccc1)NCS | 55.9 |
| O=S(=O)(Cc1ccccc1)[N]CS | O=S(=O)(Cc1ccccc1)[N-]CS | 76.5 |
| O=S(=O)(Cc1ccccc1)NC[S] | O=S(=O)(Cc1ccccc1)NC[S-] | 68.5 |